## Enthalpies of isomers (calculated, isolated molecules, 298.15 K)

### C19H27N3OS (±1 kcal/mol)

isomer: ΔH relative to the lowest isomer listed (kcal/mol)
O=C[C@H]1CCC[C@@]2(Cc3ncnc4c3CCCS4)NCCCC[C@@H]12: 0.0
CC[C@]12C[C@H](NC)[C@H](OCc3nc4ccccc4s3)[C@H]1CCCN2: 4.9
C=C[C@@H]1CC[C@@H](N(C[C@H](C)S)c2ccnc3nc(CC)oc23)CC1: 13.0

### C8H14FNO2 (±0.2 kcal/mol)

NC(=O)[C@H]1C[C@H](F)CC[C@@H]1CO: 0.0
NC(=O)[C@H]1C[C@@H](F)CC[C@H]1CO: 0.0
NC(=O)[C@H]1C[C@@H](F)CC[C@@H]1CO: 0.4
NC(=O)[C@H]1C[C@H](F)CC[C@H]1CO: 1.1

### C8H11NO (±0.5 kcal/mol)

CCc1ncccc1OC: 0.0
C=CN(C)Cc1ccco1: 26.8
C#CCCNC(=O)CC=C: 33.8
C#CCNC(=O)[C@H](C)C=C: 35.6
C#CCNC(=O)CC1CC1: 42.5